**Deprotonation enthalpies, calculated (gas phase, 298.15 K, from a machine-learned potential, ±0.02 eV)**

**O=C(Nc1cnno1)NC1(NC(=O)c2ncncn2)CCC1Br**

ion formed	atom	deprotonation enthalpy (eV)
O=C([N-]c1cnno1)NC1(NC(=O)c2ncncn2)CCC1Br	N	13.850
O=C([N-]C1(NC(=O)c2ncncn2)CCC1Br)Nc1cnno1	N	14.126
O=C(Nc1cnno1)NC1([N-]C(=O)c2ncncn2)CCC1Br	N	14.167

**O=C(C=CO)CF**

ion formed	atom	deprotonation enthalpy (eV)
O=C(C=C[O-])CF	O	14.601
O=C(C=CO)[CH-]F	C	15.352

**CCCC=NCNC(C)=O**

ion formed	atom	deprotonation enthalpy (eV)
CCCC=NC[N-]C(C)=O	N	15.513
[CH2-]C(=O)NCN=CCCC	C	16.117

**CCCC(O)CC(=O)N=[N+]=[N-]**

ion formed	atom	deprotonation enthalpy (eV)
CCCC(O)[CH-]C(=O)N=[N+]=[N-]	C	15.123
CCCC([O-])CC(=O)N=[N+]=[N-]	O	15.797